One bond to hydrogen stretched or pressed, computed positions (Å) and forces (meV/Å, ±9). Atoms in the order of the SMILES, hydrogens last

molecule                bond     relaxed length (Å)  length (Å)  force on H, away from its neighbour (meV/Å)  energy above the relaxed shape (meV)
C/C(=C\CCO)c1ccc(C)cc1  C11–H25  1.090               1.003       3670                                         147

# C/C(=C\CCO)c1ccc(C)cc1

atom x y z Fx Fy Fz
C1 -1.180 1.363 -1.536 18 6 24
C2 -0.056 0.902 -0.647 -4 3 -13
C3 0.918 1.710 -0.192 -37 2 -24
C4 1.063 3.181 -0.436 -7 1 -10
C5 0.533 3.980 0.752 -26 -10 -19
O6 -0.847 3.749 0.970 21 31 3
C7 -0.060 -0.535 -0.276 -31 4 -1
C8 1.129 -1.255 -0.137 39 -9 0
C9 1.120 -2.593 0.233 -36 5 -8
C10 -0.078 -3.267 0.471 23 68 39
C11 -0.090 -4.723 0.841 226 1945 2826
C12 -1.266 -2.555 0.320 13 2 10
C13 -1.260 -1.217 -0.055 -11 -3 -7
H14 -1.272 0.704 -2.399 1 -1 -6
H15 -1.037 2.382 -1.881 -3 -4 -1
H16 -2.134 1.334 -1.008 -3 1 0
H17 1.651 1.278 0.481 17 -10 20
H18 2.118 3.426 -0.574 7 5 -4
H19 0.533 3.496 -1.334 8 -4 15
H20 0.635 5.047 0.566 -1 6 -2
H21 1.111 3.736 1.649 10 -5 17
H22 -0.960 2.798 1.058 -4 -17 2
H23 2.072 -0.765 -0.339 -2 -2 -1
H24 2.058 -3.125 0.328 3 -1 9
H25 -0.159 -5.300 0.023 -249 -2088 -3008
H26 -0.940 -4.956 1.480 7 36 73
H27 0.820 -5.002 1.367 12 40 73
H28 -2.211 -3.051 0.504 1 4 -3
H29 -2.203 -0.697 -0.156 8 -4 -4